Computed conformers (isolated molecules, atoms numbered as in the SMILES, hydrogens last, ±0.1 kcal/mol)

**C#CCCSC(=O)C[C@H]1CO1**

conformer	shape	relative energy (kcal/mol)
1	C2-C3-C4-S5 177°; C3-C4-S5-C6 80°; C4-S5-C6-O7 -1°; S5-C6-C8-C9 171°; C6-C8-C9-C10 93°	0.00
2	C2-C3-C4-S5 -64°; C3-C4-S5-C6 -80°; C4-S5-C6-O7 0°; S5-C6-C8-C9 -179°; C6-C8-C9-C10 94°	0.10
3	C2-C3-C4-S5 -64°; C3-C4-S5-C6 -81°; C4-S5-C6-O7 2°; S5-C6-C8-C9 95°; C6-C8-C9-C10 87°	0.14
4	C2-C3-C4-S5 -66°; C3-C4-S5-C6 -81°; C4-S5-C6-O7 -2°; S5-C6-C8-C9 -113°; C6-C8-C9-C10 -34°	0.30
5	C2-C3-C4-S5 -177°; C3-C4-S5-C6 -79°; C4-S5-C6-O7 -3°; S5-C6-C8-C9 -64°; C6-C8-C9-C10 -140°	0.67

**CC(=O)CC[C@H](CC#N)C(=O)O**

conformer	shape	relative energy (kcal/mol)
1	C1-C2-C4-C5 172°; C2-C4-C5-C6 -85°; C4-C5-C6-C7 59°; C5-C6-C7-C8 -76°; C5-C6-C10-O11 -6°	0.00
2	C1-C2-C4-C5 -172°; C2-C4-C5-C6 86°; C4-C5-C6-C7 -61°; C5-C6-C7-C8 78°; C5-C6-C10-O11 117°	0.02
3	C1-C2-C4-C5 -166°; C2-C4-C5-C6 67°; C4-C5-C6-C7 -174°; C5-C6-C7-C8 -180°; C5-C6-C10-O11 -90°	0.86
4	C1-C2-C4-C5 -178°; C2-C4-C5-C6 67°; C4-C5-C6-C7 -151°; C5-C6-C7-C8 -55°; C5-C6-C10-O11 137°	1.33
5	C1-C2-C4-C5 -180°; C2-C4-C5-C6 66°; C4-C5-C6-C7 -178°; C5-C6-C7-C8 60°; C5-C6-C10-O11 16°	1.33